Reaction enthalpies from bond strengths, computed (gas phase, 298.15 K, bond dissociation enthalpies in kJ/mol, machine-learned potential, ±2 kJ/mol):

CC(C)CC(=O)CC(=O)OO + ClCl -> CC(CCl)CC(=O)CC(=O)OO + Cl
Broken: C-H in CC(C)CC(=O)CC(=O)OO 426.5, Cl-Cl in ClCl 242.0
Formed: C-Cl in CC(CCl)CC(=O)CC(=O)OO 358.2, H-Cl in Cl 431.1
ΔH = 668.5 - 789.3 = -120.8 kJ/mol